## Calculated reaction enthalpies from bond strengths (isolated molecules, 298.15 K, bond dissociation enthalpies in kcal/mol, ±0.6 kcal/mol)

CC(C)C(C=O)NC(=O)c1ccccc1 + C (methane) → CNC(=O)c1ccccc1 + CC(C)CC=O
Broken: N-C in CC(C)C(C=O)NC(=O)c1ccccc1 87.1, C-H in C (methane) 104.7
Formed: N-C in CNC(=O)c1ccccc1 93.2, C-H in CC(C)CC=O 90.9
ΔH = 191.8 - 184.1 = 7.7 kcal/mol

CCCC(O)CBr + [H][H] (hydrogen) → CCCCO (1-butanol) + CBr (bromomethane)
Broken: C-C in CCCC(O)CBr 88.5, H-H in [H][H] (hydrogen) 104.1
Formed: C-H in CCCCO (1-butanol) 94.9, C-H in CBr (bromomethane) 100.6
ΔH = 192.6 - 195.5 = -2.9 kcal/mol

COCC(=O)c1cccc([N+](=O)[O-])c1 + [H][H] (hydrogen) → O=Cc1cccc([N+](=O)[O-])c1 + COC (dimethyl ether)
Broken: C-C in COCC(=O)c1cccc([N+](=O)[O-])c1 79.5, H-H in [H][H] (hydrogen) 104.1
Formed: C-H in O=Cc1cccc([N+](=O)[O-])c1 91.6, C-H in COC (dimethyl ether) 96.1
ΔH = 183.6 - 187.7 = -4.1 kcal/mol

NCc1ccc2c(C(N)=O)c[nH]c2c1 + O (water) → NCO + NC(=O)c1c[nH]c2ccccc12
Broken: C-C in NCc1ccc2c(C(N)=O)c[nH]c2c1 95.9, O-H in O (water) 118.6
Formed: C-O in NCO 92.4, C-H in NC(=O)c1c[nH]c2ccccc12 113.2
ΔH = 214.5 - 205.6 = 8.9 kcal/mol